Geometry, computed (gas phase, Å, at the energy minimum):

40
C14H24OS
S -3.1442 1.9044 -1.6503
H -1.0382 -1.9823 -1.1162
H -1.5589 -0.0268 0.1654
C -3.0452 0.0994 -1.9129
C -0.1884 1.3550 -0.7390
H 3.6913 -0.9958 1.4758
C -1.7549 -0.4910 -2.5022
C 2.6236 -1.0348 1.6996
H 1.6936 1.0754 -1.7325
C 0.3349 -0.5958 0.8206
C 0.6653 -2.4863 2.1790
H -3.8564 -0.0552 -2.6247
C -0.9317 2.4105 0.0707
H 1.5135 2.6475 -0.9848
C 2.1687 -2.4628 1.9721
H 2.4632 -0.4274 2.5975
H -0.6774 3.3959 -0.3264
H 2.0676 -0.9681 -0.3715
C -2.4533 2.2277 -0.0006
H -2.0396 -1.3311 -3.1397
H -0.5716 1.4851 -1.7506
O -0.0198 -1.9498 1.0611
H 0.4045 -1.9106 3.0777
H -3.3421 -0.4052 -0.9920
H -2.8030 1.4422 0.6682
C -0.7241 -1.0064 -1.4850
H 2.4162 -3.1016 1.1217
C 2.1080 1.0528 0.3548
H -1.3126 0.2509 -3.1685
C -0.5700 -0.0688 -0.2917
H 0.1166 -0.0189 1.7367
H -0.6329 2.4025 1.1239
H 2.6663 -2.8738 2.8523
H 3.1784 1.2128 0.2065
H 0.2926 -3.5014 2.3023
C 1.3238 1.5821 -0.8364
H -2.9519 3.1442 0.3146
C 1.8240 -0.4292 0.5521
H 1.8329 1.5921 1.2677
H 0.2313 -1.1572 -1.9953

Structure: C1CO[C@H]2[C@H](C1)CC[C@@H]1CCSCCC[C@H]12